# Conformers (calculated, isolated molecules, atoms numbered as in the SMILES, hydrogens last, from a machine-learned potential, ±0.1 kcal/mol)

## CC(=O)C/C=C\O[Si](C)(C)C

conformer	shape	ΔE (kcal/mol)
1	C1-C2-C4-C5 80°; C2-C4-C5-C6 -100°; C5-C6-O7-Si8 -176°; C6-O7-Si8-C9 62°	0.00
2	C1-C2-C4-C5 -78°; C2-C4-C5-C6 100°; C5-C6-O7-Si8 -179°; C6-O7-Si8-C9 -178°	0.00
3	C1-C2-C4-C5 -170°; C2-C4-C5-C6 133°; C5-C6-O7-Si8 -170°; C6-O7-Si8-C9 -180°	0.68
4	C1-C2-C4-C5 -179°; C2-C4-C5-C6 -130°; C5-C6-O7-Si8 174°; C6-O7-Si8-C9 -56°	0.82
5	C1-C2-C4-C5 36°; C2-C4-C5-C6 92°; C5-C6-O7-Si8 -177°; C6-O7-Si8-C9 59°	1.47

## CC(=O)N/C=C\O[Si](C)(C)C

conformer	shape	ΔE (kcal/mol)
1	C1-C2-N4-C5 179°; C2-N4-C5-C6 -180°; C5-C6-O7-Si8 179°; C6-O7-Si8-C9 -60°	0.00
2	C1-C2-N4-C5 179°; C2-N4-C5-C6 179°; C5-C6-O7-Si8 179°; C6-O7-Si8-C9 -62°	0.19
3	C1-C2-N4-C5 0°; C2-N4-C5-C6 -180°; C5-C6-O7-Si8 180°; C6-O7-Si8-C9 60°	1.91
4	C1-C2-N4-C5 0°; C2-N4-C5-C6 -178°; C5-C6-O7-Si8 163°; C6-O7-Si8-C9 -61°	1.92
5	C1-C2-N4-C5 1°; C2-N4-C5-C6 178°; C5-C6-O7-Si8 -156°; C6-O7-Si8-C9 -176°	1.92

## COC(=O)/C=C/O[Si](C)(C)C

conformer	shape	ΔE (kcal/mol)
1	C1-O2-C3-O4 0°; O2-C3-C5-C6 -180°; C5-C6-O7-Si8 179°; C6-O7-Si8-C9 60°	0.00
2	C1-O2-C3-O4 0°; O2-C3-C5-C6 -179°; C5-C6-O7-Si8 -168°; C6-O7-Si8-C9 -36°	0.23
3	C1-O2-C3-O4 0°; O2-C3-C5-C6 0°; C5-C6-O7-Si8 0°; C6-O7-Si8-C9 -180°	0.74
4	C1-O2-C3-O4 0°; O2-C3-C5-C6 0°; C5-C6-O7-Si8 180°; C6-O7-Si8-C9 60°	0.81

## C[S@@](=O)/C=C/O[Si](C)(C)C

conformer	shape	ΔE (kcal/mol)
1	C1-S2-C4-C5 -117°; C4-C5-O6-Si7 -176°; C5-O6-Si7-C8 64°	0.00
2	C1-S2-C4-C5 -117°; C4-C5-O6-Si7 164°; C5-O6-Si7-C8 54°	0.09
3	C1-S2-C4-C5 130°; C4-C5-O6-Si7 175°; C5-O6-Si7-C8 53°	0.75
4	C1-S2-C4-C5 129°; C4-C5-O6-Si7 -164°; C5-O6-Si7-C8 -148°	0.90

## CS/C=C/O[Si](C)(C)C

conformer	shape	ΔE (kcal/mol)
1	C1-S2-C3-C4 118°; C3-C4-O5-Si6 -175°; C4-O5-Si6-C7 62°	0.00
2	C1-S2-C3-C4 -116°; C3-C4-O5-Si6 -179°; C4-O5-Si6-C7 178°	0.00
3	C1-S2-C3-C4 117°; C3-C4-O5-Si6 170°; C4-O5-Si6-C7 177°	0.02
4	C1-S2-C3-C4 118°; C3-C4-O5-Si6 -6°; C4-O5-Si6-C7 66°	0.03
5	C1-S2-C3-C4 118°; C3-C4-O5-Si6 -166°; C4-O5-Si6-C7 -54°	0.04